Computed geometry (isolated molecules, Å, at the energy minimum)

33
C13H16O4
H 1.30 1.47 -4.48
C -0.97 -2.76 2.78
H -3.07 -2.65 2.47
H 2.02 4.16 -4.66
C 0.37 2.41 -0.65
C -0.75 -0.94 0.67
C 0.29 -2.32 2.37
H 0.60 -4.70 3.76
H 1.19 -2.67 2.85
H 0.13 -0.31 -1.16
H -0.12 1.52 1.16
C -2.00 -1.39 1.09
C 1.37 3.44 -2.75
H 1.02 4.43 -2.41
C -0.03 -4.15 4.45
O -1.18 -3.64 3.80
O -1.85 0.23 -1.09
C -0.60 0.07 -0.45
H 0.73 3.31 -0.16
C 0.38 -1.41 1.32
H 0.37 3.51 -4.65
C -2.11 -2.29 2.14
O -0.13 1.59 -2.82
C -0.10 1.40 0.09
C 0.47 2.40 -2.13
H 0.55 -3.35 4.92
H 2.37 3.31 -2.35
C 1.38 3.37 -4.26
H -1.64 0.71 -1.91
H -0.40 -4.82 5.22
O 1.93 2.15 -4.73
H -2.89 -1.03 0.58
H 1.36 -1.08 1.00
SMILES: COc1ccc([C@@H](O)/C=C\C(=O)CCO)cc1

40
C12H17ClFN3O5S
C -1.76 1.04 0.71
C -1.18 -1.82 -1.43
N -2.80 2.31 2.22
H 0.14 -1.74 0.31
Cl -3.48 -0.39 -1.49
F -2.50 -1.60 0.51
O 0.79 -3.42 1.69
H -0.32 1.78 -1.68
H 1.88 3.88 0.46
O -1.27 0.13 -0.18
H -1.78 -2.67 -1.74
C 0.10 2.66 -1.21
O 1.66 -2.74 -2.66
H 3.74 -1.81 -0.93
N 0.39 -4.34 0.71
H 2.66 -1.46 0.46
H -0.56 3.51 -1.37
H -0.23 -4.43 -1.17
C -2.87 1.14 1.49
H -0.89 -1.26 -2.32
H 0.92 -3.98 2.46
H -3.70 0.46 1.58
C -1.67 2.87 1.88
C 0.06 -2.28 -0.63
O 1.44 -0.41 -1.83
C 0.29 2.45 0.30
H -1.30 3.80 2.27
C -2.04 -0.92 -0.58
H 1.06 2.87 -1.68
H 2.21 1.44 -0.08
C 2.83 -2.09 -0.41
H 0.28 4.57 0.71
H 1.04 3.59 1.99
C 1.30 1.34 0.53
H 2.85 -3.14 -0.14
O 1.18 0.44 1.33
C 0.06 -3.76 -0.38
N -0.98 2.14 0.94
S 1.52 -1.82 -1.56
C 0.91 3.70 0.91
SMILES: CC(C)(C=O)n1cncc1O[C@@](F)(Cl)C[C@@H](/C=N\O)S(C)(=O)=O

40
C12H17ClFN3O5S
C 1.43 -1.06 -1.65
O 0.68 2.08 0.48
N 1.96 0.14 -2.07
C 1.46 1.47 -1.73
H 2.05 -3.12 -2.09
C 0.04 1.68 -2.24
H -4.98 -0.79 2.16
H 3.63 0.53 -3.36
H -0.73 1.21 2.95
C -1.36 -0.23 1.36
O -0.48 -0.17 4.86
H -1.07 -2.34 1.80
H -3.74 -2.04 1.87
C -0.93 0.16 2.74
C 3.02 -0.21 -2.87
C -3.92 -1.03 2.23
C -1.05 -1.67 0.95
H 2.51 1.26 0.21
O 0.32 -1.02 -0.85
N 3.17 -1.50 -2.96
H -1.77 -2.00 0.20
C 2.17 -2.06 -2.20
H 2.42 2.49 -3.38
O -3.33 1.44 1.68
H -0.94 0.48 0.65
O -3.46 -0.19 -0.19
H -0.64 0.93 -1.85
H -3.56 -0.90 3.24
F 0.44 -3.13 -0.09
Cl 1.67 -1.45 1.35
C 0.30 -1.83 0.27
H 3.41 2.44 -1.91
H 0.04 1.63 -3.33
H -0.40 -0.94 5.44
C 2.39 2.54 -2.30
H -0.32 2.66 -1.94
H 2.01 3.52 -2.01
C 1.55 1.61 -0.22
S -3.11 0.12 1.17
N -0.85 -0.73 3.64
SMILES: CC(C)(C=O)n1cncc1O[C@@](F)(Cl)C[C@H](/C=N/O)S(C)(=O)=O